**Reaction enthalpies from bond strengths (calculated, gas phase, 298.15 K, bond dissociation enthalpies in kJ/mol, machine-learned potential, ±2 kJ/mol)**

CON1CCCC1 + CCl → C + CON1CCC(Cl)C1
Broken: H-C in CON1CCCC1 409, C-Cl in CCl 350
Formed: H-C in C 438, C-Cl in CON1CCC(Cl)C1 348
ΔH = 759 - 786 = -27 kJ/mol